**Reaction enthalpies from bond strengths, computed (gas phase, 298.15 K, bond dissociation enthalpies in kcal/mol, ±0.6 kcal/mol)**

CC(C)CC(=O)NCN(C)C + water (O) → CC(O)CC(=O)NCN(C)C + methane (C); broken C-C in CC(C)CC(=O)NCN(C)C 89.4, O-H in water (O) 118.6; formed C-O in CC(O)CC(=O)NCN(C)C 98.7, C-H in methane (C) 104.7; ΔH 208.0 - 203.4 = 4.6 kcal/mol

Nc1cc2ccc(CO)cc2o1 + hydrogen sulfide (S) → OCc1ccc2cc(S)oc2c1 + ammonia (N); broken C-N in Nc1cc2ccc(CO)cc2o1 112.9, S-H in hydrogen sulfide (S) 90.9; formed C-S in OCc1ccc2cc(S)oc2c1 94.6, N-H in ammonia (N) 107.2; ΔH 203.8 - 201.8 = 2.0 kcal/mol